Reaction enthalpies from bond strengths, calculated (isolated molecules, 298.15 K, bond dissociation enthalpies in kcal/mol, ±0.6 kcal/mol)

CC(=O)Oc1csc(S(C)(=O)=O)n1 + hydrogen bromide, Br -> CS(=O)(=O)c1nc(Br)cs1 + acetic acid, CC(=O)O; broken C-O in CC(=O)Oc1csc(S(C)(=O)=O)n1 102.7, Br-H in hydrogen bromide, Br 87.2; formed C-Br in CS(=O)(=O)c1nc(Br)cs1 80.9, O-H in acetic acid, CC(=O)O 109.3; ΔH 189.9 - 190.2 = -0.3 kcal/mol